# Computed bond dissociation enthalpy by substituent (gas phase, 298.15 K, ±0.5 kcal/mol)

substituent: molecule | product | bond dissociation enthalpy (kcal/mol)
allyl: C=CCCC(O)(O)c1ccc([N+](=O)[O-])cc1 | C=CCCC([O])(O)c1ccc([N+](=O)[O-])cc1 + [H] | 107.3
H: CC(O)(O)c1ccc([N+](=O)[O-])cc1 | CC([O])(O)c1ccc([N+](=O)[O-])cc1 + [H] | 108.0
carboxymethyl: O=C(O)CCC(O)(O)c1ccc([N+](=O)[O-])cc1 | [O]C(O)(CCC(=O)O)c1ccc([N+](=O)[O-])cc1 + [H] | 109.1
cyano: N#CCC(O)(O)c1ccc([N+](=O)[O-])cc1 | N#CCC([O])(O)c1ccc([N+](=O)[O-])cc1 + [H] | 109.7
chloro: O=[N+]([O-])c1ccc(C(O)(O)CCl)cc1 | [O]C(O)(CCl)c1ccc([N+](=O)[O-])cc1 + [H] | 109.9
methoxycarbonyl: COC(=O)CC(O)(O)c1ccc([N+](=O)[O-])cc1 | COC(=O)CC([O])(O)c1ccc([N+](=O)[O-])cc1 + [H] | 110.2

isopropyl: CC(C)[SiH2]CC#N | CC(C)[SiH2][CH]C#N + [H] | 92.9
H: N#CC[SiH3] | N#C[CH][SiH3] + [H] | 93.2
carboxy: N#CC[SiH2]C(=O)O | N#C[CH][SiH2]C(=O)O + [H] | 93.4
methoxy: CO[SiH2]CC#N | CO[SiH2][CH]C#N + [H] | 93.7
oxiranyl: N#CC[SiH2]C1CO1 | N#C[CH][SiH2]C1CO1 + [H] | 93.7
4-fluorophenyl: N#CC[SiH2]c1ccc(F)cc1 | N#C[CH][SiH2]c1ccc(F)cc1 + [H] | 93.7
fluoromethyl: N#CC[SiH2]CF | N#C[CH][SiH2]CF + [H] | 93.8
nitro: N#CC[SiH2][N+](=O)[O-] | N#C[CH][SiH2][N+](=O)[O-] + [H] | 93.9

4-methylphenyl: Cc1ccc(COC(=O)OC[SiH3])cc1 | Cc1ccc(COC([O])=O)cc1 + [CH2][SiH3] | 82.3
H: COC(=O)OC[SiH3] | COC([O])=O + [CH2][SiH3] | 82.5
propynyl: CC#CCOC(=O)OC[SiH3] | CC#CCOC([O])=O + [CH2][SiH3] | 82.5
carboxymethyl: O=C(O)CCOC(=O)OC[SiH3] | [O]C(=O)OCCC(=O)O + [CH2][SiH3] | 82.9
ethynyl: C#CCOC(=O)OC[SiH3] | C#CCOC([O])=O + [CH2][SiH3] | 83.0
2-hydroxyethyl: O=C(OC[SiH3])OCCCO | [O]C(=O)OCCCO + [CH2][SiH3] | 83.4